**Bonds broken and formed, computed (isolated molecules, 298.15 K, bond dissociation enthalpies in kcal/mol, ±0.6 kcal/mol)**

COC(O)(C=O)CCCl + hydrogen, [H][H] → O=CC(O)(O)CCCl + methane, C
Broken: O-C in COC(O)(C=O)CCCl 81.6, H-H in hydrogen, [H][H] 104.1
Formed: O-H in O=CC(O)(O)CCCl 104.3, C-H in methane, C 104.7
ΔH = 185.7 - 209.0 = -23.3 kcal/mol

COC(=O)c1ccnc(C(=O)O)n1 + hydrogen sulfide, S → COC(=O)S + O=C(O)c1ncccn1
Broken: C-C in COC(=O)c1ccnc(C(=O)O)n1 99.2, S-H in hydrogen sulfide, S 90.9
Formed: C-S in COC(=O)S 79.3, C-H in O=C(O)c1ncccn1 107.4
ΔH = 190.1 - 186.7 = 3.4 kcal/mol

C=COCc1ccc(OC)cc1 + hydrogen peroxide, OO → COc1ccc(COO)cc1 + vinyl alcohol, C=CO
Broken: O-C in C=COCc1ccc(OC)cc1 100.7, O-O in hydrogen peroxide, OO 50.1
Formed: O-O in COc1ccc(COO)cc1 44.9, C-O in vinyl alcohol, C=CO 109.7
ΔH = 150.8 - 154.6 = -3.8 kcal/mol